# Isomers, computed (isolated molecules, 298.15 K)

## C6H6F3NO3 (±1 kJ/mol)

isomer	ΔH relative to the lowest isomer listed (kJ/mol)
CC(=O)OCC(=O)/N=C\C(F)(F)F	15
CC(=O)OCC(=O)/N=C/C(F)(F)F	0

## C9H11N (±0.8 kJ/mol)

isomer	ΔH relative to the lowest isomer listed (kJ/mol)
CC#C/C=C/C=C\C=C/N	7
CC#C/C=C/C=C\C=C\N	5
CC#C/C=C/C=C/C=C\N	1
CC#C/C=C/C=C/C=C/N	0

## C11H11NS (±1 kJ/mol)

isomer	ΔH relative to the lowest isomer listed (kJ/mol)
S[C@H]1C=C[C@@H](c2ccncc2)C=C1	0
S[C@H]1C=C[C@H](c2ccncc2)C=C1	0

## C12H12OS (±3 kJ/mol)

isomer	ΔH relative to the lowest isomer listed (kJ/mol)
C#CC/C=C\O[C@@H](C=C)c1cccs1	363
C#CCCC(=S)c1ccc(OC)cc1	259
C#CCC(=S)OCc1ccc(C)cc1	222
C#CC[C@@H]1CC[C@@H](c2cccs2)C1=O	193
S/C=C/C=C/C=C\Oc1ccccc1	183
CC(=O)[C@H]1C=C[C@@H](c2cccs2)C=C1	115
C=C/C=C(\S)C(=O)Cc1ccccc1	99
COc1ccc(Cc2ccccc2)s1	87
CS[C@@H](c1ccccc1)c1ccco1	83
OCCc1ccc(-c2cccs2)cc1	25
CSc1ccc2cccc(CO)c2c1	1
OC[C@@H](S)c1cccc2ccccc12	0

## C14H20N4O5 (±1.4 kJ/mol)

isomer	ΔH relative to the lowest isomer listed (kJ/mol)
C[C@@]1(C(=O)NCOc2ncnc(CCO)c2/C=N/O)CCCO1	4
C[C@@]1(C(=O)NCOc2ncnc(CCO)c2/C=N\O)CCCO1	0

## C8H14N2O3S (±1 kJ/mol)

isomer	ΔH relative to the lowest isomer listed (kJ/mol)
O=C(CCO)[C@@H]1CCCN1/C(S)=N\O	16
O=C(CCO)[C@@H]1CCCN1/C(S)=N/O	0